Enthalpies of homolysis of N#CC1CN1C1CCC1 (computed, isolated molecules, 298.15 K, ±0.5 kcal/mol)

{"bond": "C-C", "radicals_formed": "[C]#N + [CH]1CN1C1CCC1", "enthalpy_of_homolysis_kcal_per_mol": 124.4}
{"bond": "C-N", "radicals_formed": "N#CC1C[N]1 + [CH]1CCC1", "enthalpy_of_homolysis_kcal_per_mol": 84.6}
{"bond": "C-H", "radicals_formed": "N#C[C]1CN1C1CCC1 + hydrogen atom, [H]", "enthalpy_of_homolysis_kcal_per_mol": 99.0}
{"bond": "C-H", "radicals_formed": "N#CC1[CH]N1C1CCC1 + hydrogen atom, [H]", "enthalpy_of_homolysis_kcal_per_mol": 105.2}
{"bond": "C-H", "radicals_formed": "N#CC1CN1[C]1CCC1 + hydrogen atom, [H]", "enthalpy_of_homolysis_kcal_per_mol": 95.9}
{"bond": "C-H", "radicals_formed": "N#CC1CN1C1[CH]CC1 + hydrogen atom, [H]", "enthalpy_of_homolysis_kcal_per_mol": 101.7}
{"bond": "C-H", "radicals_formed": "N#CC1CN1C1C[CH]C1 + hydrogen atom, [H]", "enthalpy_of_homolysis_kcal_per_mol": 100.6}